Computed conformers (gas phase, atoms numbered as in the SMILES, hydrogens last, from a machine-learned potential, ±0.1 kcal/mol):

C=C(CO/C=C/CC#N)P(C)C:

conformer: shape, relative energy (kcal/mol)
- 1: C1-C2-C3-O4 -122°; C2-C3-O4-C5 -175°; C3-O4-C5-C6 -1°; C5-C6-C7-C8 -1°; C1-C2-P10-C11 -154°, 0.00
- 2: C1-C2-C3-O4 -122°; C2-C3-O4-C5 -177°; C3-O4-C5-C6 -1°; C5-C6-C7-C8 -119°; C1-C2-P10-C11 -154°, 0.18
- 3: C1-C2-C3-O4 122°; C2-C3-O4-C5 177°; C3-O4-C5-C6 -1°; C5-C6-C7-C8 -121°; C1-C2-P10-C11 -105°, 0.21
- 4: C1-C2-C3-O4 -11°; C2-C3-O4-C5 -81°; C3-O4-C5-C6 6°; C5-C6-C7-C8 119°; C1-C2-P10-C11 -143°, 0.30

C=C(CO/C=C\CC#N)P(C)C:

- 1: C1-C2-C3-O4 -9°; C2-C3-O4-C5 -76°; C3-O4-C5-C6 168°; C5-C6-C7-C8 -118°; C1-C2-P10-C11 -120°, 0.00
- 2: C1-C2-C3-O4 122°; C2-C3-O4-C5 -72°; C3-O4-C5-C6 176°; C5-C6-C7-C8 121°; C1-C2-P10-C11 -107°, 0.07
- 3: C1-C2-C3-O4 -8°; C2-C3-O4-C5 -77°; C3-O4-C5-C6 168°; C5-C6-C7-C8 -123°; C1-C2-P10-C11 117°, 0.44
- 4: C1-C2-C3-O4 -8°; C2-C3-O4-C5 -77°; C3-O4-C5-C6 166°; C5-C6-C7-C8 -112°; C1-C2-P10-C11 116°, 0.44

C=C(CO/C=C/CC#N)[S@](C)=O:

- 1: C1-C2-C3-O4 -28°; C2-C3-O4-C5 -77°; C3-O4-C5-C6 1°; C5-C6-C7-C8 0°; C1-C2-S10-C11 -121°, 0.00
- 2: C1-C2-C3-O4 -126°; C2-C3-O4-C5 -179°; C3-O4-C5-C6 0°; C5-C6-C7-C8 1°; C1-C2-S10-C11 105°, 0.60
- 3: C1-C2-C3-O4 107°; C2-C3-O4-C5 179°; C3-O4-C5-C6 -1°; C5-C6-C7-C8 -120°; C1-C2-S10-C11 -106°, 1.27
- 4: C1-C2-C3-O4 -132°; C2-C3-O4-C5 76°; C3-O4-C5-C6 -2°; C5-C6-C7-C8 118°; C1-C2-S10-C11 108°, 1.37
- 5: C1-C2-C3-O4 3°; C2-C3-O4-C5 -179°; C3-O4-C5-C6 1°; C5-C6-C7-C8 120°; C1-C2-S10-C11 -102°, 1.71

C=C(CO/C=C/CC(=O)O)C(C)(C)C:

- 1: C1-C2-C3-O4 124°; C2-C3-O4-C5 177°; C3-O4-C5-C6 1°; C5-C6-C7-C8 124°; C6-C7-C8-O9 9°, 0.00
- 2: C1-C2-C3-O4 -11°; C2-C3-O4-C5 -179°; C3-O4-C5-C6 -1°; C5-C6-C7-C8 -124°; C6-C7-C8-O9 -9°, 0.02
- 3: C1-C2-C3-O4 124°; C2-C3-O4-C5 178°; C3-O4-C5-C6 -2°; C5-C6-C7-C8 -128°; C6-C7-C8-O9 -17°, 0.06
- 4: C1-C2-C3-O4 136°; C2-C3-O4-C5 -75°; C3-O4-C5-C6 5°; C5-C6-C7-C8 -119°; C6-C7-C8-O9 -7°, 0.19
- 5: C1-C2-C3-O4 95°; C2-C3-O4-C5 177°; C3-O4-C5-C6 1°; C5-C6-C7-C8 -114°; C6-C7-C8-O9 119°, 0.65